# Bond dissociation enthalpy by substituent (calculated, gas phase, 298.15 K, ±2 kJ/mol)

| substituent | molecule | product | bond dissociation enthalpy (kJ/mol) |
| --- | --- | --- | --- |
| hydroxymethyl | OCCNc1ccccc1 | OCC[N]c1ccccc1 + [H] | 364 |
| carbamoyl | NC(=O)CNc1ccccc1 | NC(=O)C[N]c1ccccc1 + [H] | 366 |
| trifluoromethyl | FC(F)(F)CNc1ccccc1 | FC(F)(F)C[N]c1ccccc1 + [H] | 366 |
| carboxy | O=C(O)CNc1ccccc1 | O=C(O)C[N]c1ccccc1 + [H] | 368 |
| methyl | CCNc1ccccc1 | CC[N]c1ccccc1 + [H] | 369 |
| H | CNc1ccccc1 | C[N]c1ccccc1 + [H] | 370 |
| methylthio | CSCNc1ccccc1 | CSC[N]c1ccccc1 + [H] | 371 |
| aminomethyl | NCCNc1ccccc1 | NCC[N]c1ccccc1 + [H] | 371 |
| amino | NCNc1ccccc1 | NC[N]c1ccccc1 + [H] | 371 |
| methylsulfonyl | CS(=O)(=O)CNc1ccccc1 | CS(=O)(=O)C[N]c1ccccc1 + [H] | 372 |
| ethynyl | C#CCNc1ccccc1 | C#CC[N]c1ccccc1 + [H] | 373 |
| benzyl | c1ccc(CCNc2ccccc2)cc1 | c1ccc(CC[N]c2ccccc2)cc1 + [H] | 374 |
| formyl | O=CCNc1ccccc1 | O=CC[N]c1ccccc1 + [H] | 375 |
| hydroxy | OCNc1ccccc1 | OC[N]c1ccccc1 + [H] | 375 |
| mercapto | SCNc1ccccc1 | SC[N]c1ccccc1 + [H] | 375 |
| acetamido | CC(=O)NCNc1ccccc1 | CC(=O)NC[N]c1ccccc1 + [H] | 376 |
| methoxy | COCNc1ccccc1 | COC[N]c1ccccc1 + [H] | 377 |
| methoxycarbonyl | COC(=O)CNc1ccccc1 | COC(=O)C[N]c1ccccc1 + [H] | 384 |
| fluoro | FCNc1ccccc1 | FC[N]c1ccccc1 + [H] | 385 |
| nitro | O=[N+]([O-])CNc1ccccc1 | O=[N+]([O-])C[N]c1ccccc1 + [H] | 389 |